Electron affinities of radicals (calculated, gas phase, 298.15 K, machine-learned potential, ±0.5 kcal/mol)

| radical | anion | electron affinity (kcal/mol) |
| --- | --- | --- |
| C=Cc1csc([O])n1 | C=Cc1csc([O-])n1 | 63.4 |
| [O]C(=O)c1coc(O)n1 | O=C([O-])c1coc(O)n1 | 85.6 |
| [O]c1nc(C(=O)O)co1 | O=C(O)c1coc([O-])n1 | 78.2 |
| [O]C(=O)C1CN1CF | O=C([O-])C1CN1CF | 86.9 |
| O=C(O)[C]1CN1CF | O=C(O)[C-]1CN1CF | 46.2 |
| [C]#CCC(N)(O)CC=O | [C-]#CCC(N)(O)CC=O | 81.2 |
| C#CCC([NH])(O)CC=O | C#CCC([NH-])(O)CC=O | 45.5 |
| C#CCC(N)([O])CC=O | C#CCC(N)([O-])CC=O | 64.2 |
| C#CCC(N)(O)[CH]C=O | C#CCC(N)(O)[CH-]C=O | 60.1 |